Vibrations, calculated (gas phase, harmonic):

NNC(=S)NC=O, C2H5N3OS:

Harmonic vibrations (cm^-1): 86, 112, 185, 230, 268, 299, 345, 564, 648, 650, 689, 714, 875, 1022, 1032, 1107, 1205, 1245, 1371, 1385, 1432, 1553, 1566, 1702, 1761, 3035, 3452, 3518, 3534, 3620
Zero-point energy: 2.430 eV
Entropy at 298.15 K (vibrations below 60 cm^-1 counted as 60): 361.1 J/(mol K)
Rotational constants (GHz): 3.528, 1.643, 1.127

C(=C/[C@H]1OC[C@@H]2CCCN[C@H]2S1)/[C@H]1CCCNCC1, C15H26N2OS:

Harmonic vibrations (cm^-1): 21, 40, 47, 86, 98, 122, 139, 146, 184, 227, 242, 260, 292, 296, 322, 335, 352, 368, 380, 381, 420, 425, 464, 480, 501, 522, 546, 596, 617, 679, 714, 739, 774, 786, 800, 821, 842, 858, 861, 883, 890, 894, 932, 951, 960, 986, 990, 999, 1002, 1013, 1030, 1053, 1069, 1086, 1090, 1106, 1116, 1134, 1136, 1151, 1159, 1167, 1190, 1201, 1211, 1231, 1236, 1251, 1252, 1264, 1278, 1286, 1291, 1313, 1315, 1317, 1338, 1340, 1352, 1369, 1373, 1381, 1383, 1387, 1391, 1397, 1402, 1414, 1415, 1418, 1449, 1483, 1484, 1487, 1489, 1493, 1494, 1502, 1509, 1511, 1512, 1527, 1702, 2900, 2940, 2945, 2974, 2979, 3011, 3017, 3022, 3032, 3034, 3043, 3049, 3055, 3063, 3071, 3078, 3081, 3083, 3090, 3090, 3095, 3102, 3129, 3165, 3517, 3546
Zero-point energy: 10.993 eV
Entropy at 298.15 K (vibrations below 60 cm^-1 counted as 60): 562.8 J/(mol K)
Rotational constants (GHz): 0.774, 0.162, 0.158

C(=C/[C@H]1OC[C@@H]2CCCN[C@@H]2S1)/[C@H]1CCCNCC1, C15H26N2OS:

Harmonic vibrations (cm^-1): 24, 35, 50, 85, 107, 119, 131, 159, 165, 199, 235, 247, 269, 284, 313, 327, 356, 360, 393, 417, 429, 466, 474, 493, 520, 554, 590, 641, 659, 677, 697, 734, 738, 757, 775, 785, 800, 818, 860, 876, 880, 887, 917, 945, 956, 969, 982, 983, 1000, 1018, 1032, 1044, 1058, 1064, 1085, 1092, 1100, 1128, 1144, 1165, 1169, 1186, 1198, 1216, 1221, 1226, 1249, 1251, 1266, 1274, 1275, 1288, 1296, 1307, 1320, 1332, 1341, 1344, 1353, 1355, 1371, 1373, 1381, 1386, 1395, 1396, 1400, 1406, 1413, 1434, 1445, 1475, 1480, 1486, 1491, 1492, 1500, 1501, 1504, 1505, 1516, 1516, 1681, 2943, 2951, 3004, 3012, 3017, 3028, 3030, 3031, 3037, 3042, 3050, 3052, 3065, 3072, 3077, 3078, 3082, 3088, 3091, 3095, 3096, 3106, 3151, 3176, 3553, 3563
Zero-point energy: 11.008 eV
Entropy at 298.15 K (vibrations below 60 cm^-1 counted as 60): 563.6 J/(mol K)
Rotational constants (GHz): 0.960, 0.153, 0.146

C(=C/[C@H]1OC[C@@H]2CCCN[C@@H]2S1)/[C@@H]1CCCNCC1, C15H26N2OS:

Harmonic vibrations (cm^-1): 21, 26, 41, 64, 107, 110, 137, 167, 179, 232, 258, 275, 285, 299, 322, 327, 346, 354, 376, 408, 435, 443, 460, 512, 516, 530, 548, 577, 622, 682, 720, 730, 759, 787, 802, 826, 830, 846, 869, 876, 897, 900, 920, 932, 948, 969, 986, 997, 1002, 1029, 1039, 1044, 1054, 1080, 1082, 1098, 1103, 1125, 1133, 1147, 1162, 1163, 1197, 1206, 1215, 1223, 1249, 1255, 1258, 1267, 1276, 1290, 1296, 1314, 1320, 1328, 1332, 1354, 1356, 1367, 1377, 1379, 1383, 1386, 1391, 1395, 1399, 1404, 1426, 1430, 1441, 1481, 1482, 1484, 1488, 1488, 1492, 1496, 1502, 1503, 1505, 1511, 1702, 2932, 2957, 2983, 2989, 3011, 3016, 3020, 3021, 3025, 3026, 3031, 3051, 3062, 3065, 3066, 3070, 3076, 3079, 3083, 3092, 3095, 3108, 3123, 3177, 3520, 3550
Zero-point energy: 10.997 eV
Entropy at 298.15 K (vibrations below 60 cm^-1 counted as 60): 562.9 J/(mol K)
Rotational constants (GHz): 0.640, 0.193, 0.181

C(=C\[C@H]1OC[C@H]2CCCN[C@@H]2S1)/[C@H]1CCCNCC1, C15H26N2OS:

Harmonic vibrations (cm^-1): 21, 27, 35, 63, 83, 102, 130, 154, 191, 221, 254, 276, 287, 296, 324, 337, 342, 352, 370, 385, 394, 416, 438, 482, 498, 532, 567, 583, 621, 647, 720, 743, 758, 776, 824, 842, 857, 859, 871, 877, 894, 897, 910, 927, 941, 961, 988, 1012, 1020, 1020, 1047, 1058, 1062, 1076, 1094, 1095, 1125, 1134, 1138, 1139, 1152, 1162, 1198, 1202, 1210, 1238, 1243, 1252, 1257, 1265, 1277, 1284, 1294, 1309, 1319, 1326, 1327, 1341, 1346, 1356, 1360, 1369, 1371, 1375, 1382, 1389, 1398, 1398, 1400, 1404, 1413, 1481, 1486, 1488, 1489, 1492, 1496, 1499, 1500, 1504, 1512, 1518, 1716, 2993, 3009, 3010, 3019, 3022, 3024, 3025, 3029, 3029, 3030, 3037, 3043, 3062, 3063, 3067, 3069, 3072, 3078, 3084, 3093, 3096, 3098, 3124, 3130, 3486, 3560
Zero-point energy: 10.988 eV
Entropy at 298.15 K (vibrations below 60 cm^-1 counted as 60): 570.3 J/(mol K)
Rotational constants (GHz): 0.595, 0.164, 0.152

CN[C@H](N)c1ncn[nH]1, C4H9N5:

Harmonic vibrations (cm^-1): 68, 110, 154, 194, 229, 310, 315, 376, 474, 532, 626, 690, 718, 799, 823, 877, 905, 977, 998, 1052, 1089, 1123, 1144, 1168, 1204, 1211, 1236, 1274, 1306, 1355, 1405, 1438, 1462, 1497, 1509, 1519, 1532, 1596, 1666, 2955, 2978, 3078, 3133, 3274, 3498, 3528, 3597, 3671
Zero-point energy: 4.133 eV
Entropy at 298.15 K (vibrations below 60 cm^-1 counted as 60): 380.9 J/(mol K)
Rotational constants (GHz): 3.923, 1.083, 0.876